## Conformers, computed (gas phase, atoms numbered as in the SMILES, hydrogens last, from a machine-learned potential, ±0.004 eV)

### CO[N@@]1C[C@H]1SC

| conformer | shape | ΔE (eV) |
| --- | --- | --- |
| 1 | C1-O2-N3-C4 -169°; C4-C5-S6-C7 165° | 0.000 |
| 2 | C1-O2-N3-C4 172°; C4-C5-S6-C7 150° | 0.002 |
| 3 | C1-O2-N3-C4 105°; C4-C5-S6-C7 146° | 0.007 |
| 4 | C1-O2-N3-C4 -173°; C4-C5-S6-C7 -117° | 0.060 |

### C=CO[C@@H](/C=C\C(N)=O)SC

| conformer | shape | ΔE (eV) |
| --- | --- | --- |
| 1 | C1-C2-O3-C4 -5°; C2-O3-C4-C5 79°; O3-C4-C5-C6 -149°; C5-C6-C7-N8 -37°; C6-C7-N8-H18 -172° | 0.000 |
| 2 | C1-C2-O3-C4 0°; C2-O3-C4-C5 82°; O3-C4-C5-C6 -139°; C5-C6-C7-N8 -172°; C6-C7-N8-H18 9° | 0.005 |
| 3 | C1-C2-O3-C4 175°; C2-O3-C4-C5 167°; O3-C4-C5-C6 -140°; C5-C6-C7-N8 173°; C6-C7-N8-H18 -175° | 0.031 |